**Reaction thermochemistry (computed, gas phase, 298.15 K, machine-learned potential, ±3 kJ/mol)**

reaction	ΔH (kJ/mol)	ΔG (kJ/mol)
CC(=O)OOC(=O)CCl + O ⇌ CC(=O)OOC(=O)CO + Cl	6	7
CC(=O)OOC(=O)CCl + ClCl ⇌ O=C(CCl)OOC(=O)CCl + Cl	-88	-81
CC(=O)OOC(=O)CCl + [H][H] ⇌ CC(=O)O + O=C(O)CCl	-337	-353
CC(=O)OOC(=O)CCl + ClCl ⇌ CC(=O)OOC(=O)C(Cl)Cl + Cl	-93	-90